Computed conformers (isolated molecules, atoms numbered as in the SMILES, hydrogens last, ±0.1 kcal/mol):

**OB(O)[C@@H]1CC[C@](Cl)(O[C@H]2CCCCN2)S1**

conformer,shape,relative energy (kcal/mol)
1,H17-O1-B2-O3 3°; O1-B2-O3-H18 -2°; O1-B2-C4-C5 -157°; C6-C7-O9-C10 -174°; C7-O9-C10-C11 124°; O9 on C10 equatorial,0.00
2,H17-O1-B2-O3 -179°; O1-B2-O3-H18 179°; O1-B2-C4-C5 109°; C6-C7-O9-C10 56°; C7-O9-C10-C11 147°; O9 on C10 equatorial,0.48
3,H17-O1-B2-O3 -3°; O1-B2-O3-H18 178°; O1-B2-C4-C5 9°; C6-C7-O9-C10 166°; C7-O9-C10-C11 56°; O9 on C10 equatorial,2.10
4,H17-O1-B2-O3 -1°; O1-B2-O3-H18 4°; O1-B2-C4-C5 22°; C6-C7-O9-C10 -67°; C7-O9-C10-C11 129°; O9 on C10 equatorial,4.60
5,H17-O1-B2-O3 179°; O1-B2-O3-H18 -179°; O1-B2-C4-C5 -70°; C6-C7-O9-C10 57°; C7-O9-C10-C11 152°,5.89

**O=[N+]([O-])/C=C/CCCl**

conformer,shape,relative energy (kcal/mol)
1,O1-N2-C4-C5 1°; C4-C5-C6-C7 -117°; C5-C6-C7-Cl8 66°,0.00
2,O1-N2-C4-C5 -1°; C4-C5-C6-C7 121°; C5-C6-C7-Cl8 64°,0.04
3,O1-N2-C4-C5 1°; C4-C5-C6-C7 119°; C5-C6-C7-Cl8 178°,0.18
4,O1-N2-C4-C5 2°; C4-C5-C6-C7 1°; C5-C6-C7-Cl8 69°,0.42